Relaxed molecules: computed positions (Å); atoms in the order of the SMILES, hydrogens last

{"atoms": ["C", "O", "C", "O", "C", "C", "N", "C", "P", "C", "C", "H", "H", "H", "H", "H", "H", "H", "H", "H", "H", "H", "H", "H", "H"],
 "positions": [[0.694, 2.598, -0.922], [0.553, 1.318, -0.323], [-0.406, 0.474, -0.908], [-1.689, 1.039, -0.865], [-0.153, 0.255, -2.406], [1.203, -0.218, -2.672], [2.278, -0.593, -2.871], [-0.336, -0.823, -0.115], [-0.783, -0.554, 1.66], [-1.067, -2.302, 2.14], [0.865, -0.29, 2.41], [1.263, 3.2, -0.22], [-0.277, 3.06, -1.094], [1.249, 2.535, -1.859], [-1.965, 1.029, 0.061], [-0.87, -0.473, -2.778], [-0.323, 1.187, -2.941], [-1.068, -1.518, -0.534], [0.657, -1.265, -0.209], [-1.193, -2.356, 3.221], [-1.98, -2.67, 1.676], [-0.233, -2.942, 1.851], [0.764, -0.272, 3.495], [1.259, 0.666, 2.077], [1.562, -1.082, 2.131]]}

SMILES: CO[C@@](O)(CC#N)CP(C)C

{"atoms": ["O", "N", "O", "C", "C", "C", "O", "C", "C", "C", "H", "H", "H", "H", "H", "H", "H", "H", "H", "H", "H"],
 "positions": [[-1.462, 2.614, 1.42], [-1.526, 1.407, 1.576], [-1.692, 0.847, 2.656], [-1.331, 0.54, 0.38], [0.154, 0.249, 0.178], [0.803, -0.323, 1.438], [0.107, -1.453, 1.934], [0.287, -0.696, -0.989], [1.518, -0.628, -1.843], [0.197, -0.156, -2.388], [-1.744, 1.077, -0.466], [-1.88, -0.377, 0.574], [0.66, 1.189, -0.068], [0.886, 0.447, 2.208], [1.81, -0.655, 1.188], [-0.615, -1.122, 2.476], [-0.125, -1.681, -0.815], [2.254, 0.124, -1.598], [1.923, -1.553, -2.223], [-0.286, -0.758, -3.14], [0.061, 0.91, -2.501]]}

SMILES: O=[N+]([O-])C[C@@H](CO)C1CC1

{"atoms": ["C", "C", "O", "N", "C", "C", "C", "C", "N", "O", "H", "H", "H", "H", "H", "H", "H", "H", "H", "H"],
 "positions": [[2.741, 0.114, -1.585], [1.434, -0.194, -0.901], [1.234, -1.265, -0.349], [0.502, 0.797, -0.931], [-0.802, 0.596, -0.393], [-1.386, 1.582, 0.575], [-0.877, 0.271, 1.072], [-1.819, -0.834, 1.428], [-1.183, -2.027, 1.578], [-3.02, -0.681, 1.547], [2.847, -0.549, -2.441], [2.815, 1.146, -1.922], [3.552, -0.103, -0.895], [0.693, 1.625, -1.467], [-1.499, 0.069, -1.032], [-2.457, 1.708, 0.55], [-0.802, 2.457, 0.815], [0.079, 0.255, 1.575], [-1.767, -2.841, 1.645], [-0.283, -2.125, 1.131]]}

SMILES: CC(=O)N[C@@H]1C[C@H]1C(N)=O

{"atoms": ["C", "P", "C", "C", "C", "C", "C", "C", "N", "C", "C", "C", "C", "C", "H", "H", "H", "H", "H", "H", "H", "H", "H", "H", "H", "H", "H", "H", "H", "H"],
 "positions": [[-3.812, 0.152, -0.218], [-2.234, -0.059, 0.702], [-2.388, 1.387, 1.833], [-1.114, 0.666, -0.532], [0.179, 0.329, -0.677], [0.807, -0.691, 0.203], [0.933, -2.021, -0.192], [1.521, -2.931, 0.677], [1.988, -2.612, 1.887], [1.867, -1.335, 2.258], [1.295, -0.35, 1.463], [1.032, 0.983, -1.697], [2.153, 0.243, -2.388], [2.474, 1.322, -1.403], [-3.851, -0.554, -1.046], [-4.646, -0.064, 0.45], [-3.925, 1.166, -0.607], [-1.462, 1.505, 2.395], [-2.595, 2.311, 1.29], [-3.194, 1.202, 2.542], [-1.516, 1.432, -1.194], [0.56, -2.346, -1.153], [1.619, -3.971, 0.391], [2.241, -1.09, 3.243], [1.219, 0.667, 1.822], [0.5, 1.7, -2.308], [2.344, -0.775, -2.086], [2.295, 0.448, -3.438], [2.841, 2.267, -1.774], [2.871, 1.017, -0.446]]}

SMILES: CP(C)/C=C(\c1ccncc1)C1CC1